## Calculated bond strengths (gas phase, 298.15 K, ±1.8 kJ/mol)

### O=C(O)N1CCCCC1

bond: radicals formed | bond dissociation enthalpy (kJ/mol)
C-H: O=C(O)N1[CH]CCCC1 + hydrogen atom, [H] | 393.7
C-N: O=[C]O + C1CC[N]CC1 | 408.3
C-H: O=C(O)N1CC[CH]CC1 + hydrogen atom, [H] | 414.8
C-H: O=C(O)N1C[CH]CCC1 + hydrogen atom, [H] | 420.3
C-O: O=[C]N1CCCCC1 + hydroxyl radical, [OH] | 449.8
O-H: [O]C(=O)N1CCCCC1 + hydrogen atom, [H] | 450.3

### CC1CCCC1S

C-S: CC1[CH]CCC1 + sulfanyl radical, [SH] | 304.4
C-C: methyl radical, [CH3] + SC1[CH]CCC1 | 362.8
S-H: CC1CCCC1[S] + hydrogen atom, [H] | 365.5
C-H: CC1CCC[C]1S + hydrogen atom, [H] | 382.8
C-H: C[C]1CCCC1S + hydrogen atom, [H] | 392.3
C-H: CC1CC[CH]C1S + hydrogen atom, [H] | 401.7
C-H: CC1C[CH]CC1S + hydrogen atom, [H] | 403.3
C-H: CC1[CH]CCC1S + hydrogen atom, [H] | 404.7
C-H: [CH2]C1CCCC1S + hydrogen atom, [H] | 424.4

### NCc1nc[nH]n1

C-N: amino radical, [NH2] + [CH2]c1nc[nH]n1 | 320.8
C-H: N[CH]c1nc[nH]n1 + hydrogen atom, [H] | 342.1
N-H: [NH]Cc1nc[nH]n1 + hydrogen atom, [H] | 421.6
C-C: [CH2]N + [c]1nc[nH]n1 | 436.3
N-H: NCC1=N[N]C=N1 + hydrogen atom, [H] | 444.1
C-H: NCc1n[c][nH]n1 + hydrogen atom, [H] | 493.4

### COCOP(OC)OC

C-O: COCOP([O])OC + methyl radical, [CH3] | 243.8
C-O: [CH2]OC + COP([O])OC | 255.4
C-O: methyl radical, [CH3] + COP(OC)OC[O] | 346.6
C-O: methoxy radical, C[O] + [CH2]OP(OC)OC | 375.0
O-P: COC[O] + CO[P]OC | 394.0
O-P: COCO[P]OC + methoxy radical, C[O] | 399.6
C-H: CO[CH]OP(OC)OC + hydrogen atom, [H] | 406.8
C-H: [CH2]OCOP(OC)OC + hydrogen atom, [H] | 407.4
C-H: [CH2]OP(OC)OCOC + hydrogen atom, [H] | 412.1

### CCSCN(C)C

C-S: CC[S] + [CH2]N(C)C | 276.5
C-S: ethyl radical, [CH2]C + CN(C)C[S] | 300.6
C-N: [CH2]SCC + C[N]C | 303.6
C-N: CCSC[N]C + methyl radical, [CH3] | 329.3
C-C: methyl radical, [CH3] + [CH2]SCN(C)C | 341.2
C-H: CCS[CH]N(C)C + hydrogen atom, [H] | 372.0
C-H: C[CH]SCN(C)C + hydrogen atom, [H] | 385.1
C-H: [CH2]N(C)CSCC + hydrogen atom, [H] | 385.9
C-H: [CH2]CSCN(C)C + hydrogen atom, [H] | 418.7

### COCSCCO

C-S: [CH2]OC + OCC[S] | 307.4
C-S: COC[S] + [CH2]CO | 324.1
C-O: methoxy radical, C[O] + [CH2]SCCO | 339.0
C-O: methyl radical, [CH3] + [O]CSCCO | 342.1
C-C: [CH2]SCOC + [CH2]O | 347.2
C-H: COCSC[CH]O + hydrogen atom, [H] | 388.9
C-H: CO[CH]SCCO + hydrogen atom, [H] | 394.5
C-H: COCS[CH]CO + hydrogen atom, [H] | 399.5
C-O: [CH2]CSCOC + hydroxyl radical, [OH] | 402.2
C-H: [CH2]OCSCCO + hydrogen atom, [H] | 413.0
O-H: COCSCC[O] + hydrogen atom, [H] | 453.4

### CC(CCl)[N+](=O)[O-]

C-N: C[CH]CCl + O=[N+][O-] | 246.2
C-C: C[CH][N+](=O)[O-] + [CH2]Cl | 349.7
C-Cl: [CH2]C(C)[N+](=O)[O-] + chlorine atom, [Cl] | 351.2
C-C: methyl radical, [CH3] + O=[N+]([O-])[CH]CCl | 375.4
C-H: C[C](CCl)[N+](=O)[O-] + hydrogen atom, [H] | 394.4
C-H: CC([CH]Cl)[N+](=O)[O-] + hydrogen atom, [H] | 409.6
C-H: [CH2]C(CCl)[N+](=O)[O-] + hydrogen atom, [H] | 431.5

### C[SiH2]c1ccco1

C-Si: methyl radical, [CH3] + [SiH2]c1ccco1 | 371.9
Si-H: C[SiH]c1ccco1 + hydrogen atom, [H] | 383.5
C-H: [CH2][SiH2]c1ccco1 + hydrogen atom, [H] | 425.4
C-Si: C[SiH2] + [c]1ccco1 | 458.2
C-H: C[SiH2]c1cc[c]o1 + hydrogen atom, [H] | 498.8
C-H: C[SiH2]c1[c]cco1 + hydrogen atom, [H] | 499.3
C-H: C[SiH2]c1c[c]co1 + hydrogen atom, [H] | 501.2